**Bonds broken and formed (computed, isolated molecules, 298.15 K, bond dissociation enthalpies in kJ/mol, from a machine-learned potential, ±2 kJ/mol)**

C=COC(C)C=CCOC + ClCl -> Cl + C=COC(C)C=CCOCCl; broken H-C in C=COC(C)C=CCOC 404, Cl-Cl in ClCl 242; formed H-Cl in Cl 431, C-Cl in C=COC(C)C=CCOCCl 350; ΔH 646 - 781 = -135 kJ/mol